Computed acidities (gas phase, 298.15 K, from a machine-learned potential, ±0.02 eV):

**COP(OC)OCCN**

ion formed,atom,deprotonation enthalpy (eV)
COP(OC)OCC[NH-],N,16.922

**COP(OC)OCCO**

ion formed,atom,deprotonation enthalpy (eV)
COP(OC)OCC[O-],O,16.160